# Enthalpies of homolysis, calculated (isolated molecules, 298.15 K, some bonds left out, ±0.4 kcal/mol)

## CCC(=O)C=CCF

| bond | radicals formed | enthalpy of homolysis (kcal/mol) |
| --- | --- | --- |
| C-C | [CH3] + [CH2]C(=O)C=CCF | 84.1 |
| C-C | [CH2]C + O=[C]C=CCF | 84.0 |
| C-C | CC[C]=O + [CH]=CCF | 97.0 |
| C-C | [CH]=CC(=O)CC + [CH2]F | 102.3 |
| C-F | [CH2]C=CC(=O)CC + [F] | 94.5 |
| C-H | [CH2]CC(=O)C=CCF + [H] | 101.6 |
| C-H | C[CH]C(=O)C=CCF + [H] | 90.6 |
| C-H | CCC(=O)[C]=CCF + [H] | 111.5 |
| C-H | CCC(=O)C=[C]CF + [H] | 110.2 |
| C-H | CCC(=O)C=C[CH]F + [H] | 81.1 |

## OOCC=CCCl

| bond | radicals formed | enthalpy of homolysis (kcal/mol) |
| --- | --- | --- |
| O-O | [OH] + [O]CC=CCCl | 44.8 |
| C-O | [O]O + [CH2]C=CCCl | 54.7 |
| C-C | [CH]=CCOO + [CH2]Cl | 99.8 |
| C-Cl | [CH2]C=CCOO + [Cl] | 69.3 |
| O-H | [O]OCC=CCCl + [H] | 86.3 |
| C-H | OOC[C]=CCCl + [H] | 108.9 |
| C-H | OOCC=[C]CCl + [H] | 108.8 |
| C-H | OOCC=C[CH]Cl + [H] | 84.8 |

## C=CCCCN

| bond | radicals formed | enthalpy of homolysis (kcal/mol) |
| --- | --- | --- |
| C-C | [CH]=C + [CH2]CCN | 100.2 |
| C-C | [CH2]C=C + [CH2]CN | 74.8 |
| C-C | [CH2]CC=C + [CH2]N | 82.2 |
| C-N | [CH2]CCC=C + [NH2] | 85.6 |
| C-H | [CH]=CCCCN + [H] | 110.9 |
| C-H | C=[C]CCCN + [H] | 107.4 |
| C-H | C=C[CH]CCN + [H] | 85.4 |
| C-H | C=CC[CH]CN + [H] | 99.3 |
| C-H | C=CCC[CH]N + [H] | 92.0 |
| N-H | C=CCCC[NH] + [H] | 99.1 |

## COCC1=CC1C(F)F

| bond | radicals formed | enthalpy of homolysis (kcal/mol) |
| --- | --- | --- |
| C-O | [CH3] + [O]CC1=CC1C(F)F | 84.4 |
| C-O | C[O] + [CH2]C1=CC1C(F)F | 69.2 |
| C-C | [CH2]OC + FC(F)C1[C]=C1 | 98.8 |
| C-C | COCC1=C[CH]1 + F[CH]F | 96.3 |
| C-F | COCC1=CC1[CH]F + [F] | 118.9 |
| C-H | [CH2]OCC1=CC1C(F)F + [H] | 96.7 |
| C-H | CO[CH]C1=CC1C(F)F + [H] | 78.5 |
| C-H | COCC1=[C]C1C(F)F + [H] | 111.0 |
| C-H | COCC1=C[C]1C(F)F + [H] | 100.4 |
| C-H | COCC1=CC1[C](F)F + [H] | 99.9 |

## NC=CP

| bond | radicals formed | enthalpy of homolysis (kcal/mol) |
| --- | --- | --- |
| C-N | [NH2] + [CH]=CP | 103.1 |
| C-P | [CH]=CN + [PH2] | 85.6 |
| N-H | [NH]C=CP + [H] | 87.3 |
| C-H | N[C]=CP + [H] | 106.9 |
| C-H | NC=[C]P + [H] | 106.0 |
| P-H | NC=C[PH] + [H] | 74.0 |

## C#CC1C=C1C(F)(F)F

| bond | radicals formed | enthalpy of homolysis (kcal/mol) |
| --- | --- | --- |
| C-C | [C]#C + FC(F)(F)C1=C[CH]1 | 126.2 |
| C-C | C#CC1[C]=C1 + F[C](F)F | 102.8 |
| C-F | C#CC1C=C1[C](F)F + [F] | 113.2 |
| C-H | [C]#CC1C=C1C(F)(F)F + [H] | 132.7 |
| C-H | C#C[C]1C=C1C(F)(F)F + [H] | 95.7 |
| C-H | C#CC1[C]=C1C(F)(F)F + [H] | 110.7 |

## O=CCCC(=O)C(=O)O

| bond | radicals formed | enthalpy of homolysis (kcal/mol) |
| --- | --- | --- |
| C-C | [CH]=O + [CH2]CC(=O)C(=O)O | 84.4 |
| C-C | [CH2]C=O + [CH2]C(=O)C(=O)O | 76.7 |
| C-C | [CH2]CC=O + O=[C]C(=O)O | 88.8 |
| C-C | O=[C]CCC=O + O=[C]O | 82.0 |
| C-O | O=[C]C(=O)CCC=O + [OH] | 108.2 |
| C-H | O=[C]CCC(=O)C(=O)O + [H] | 90.6 |
| C-H | O=C[CH]CC(=O)C(=O)O + [H] | 92.1 |
| C-H | O=CC[CH]C(=O)C(=O)O + [H] | 92.4 |

## CCC(CF)=NC

| bond | radicals formed | enthalpy of homolysis (kcal/mol) |
| --- | --- | --- |
| C-C | [CH3] + [CH2]C(CF)=NC | 78.1 |
| C-C | [CH2]C + CN=[C]CF | 86.8 |
| C-C | CC[C]=NC + [CH2]F | 86.0 |
| C-F | [CH2]C(CC)=NC + [F] | 100.5 |
| C-N | CCC(=[N])CF + [CH3] | 72.7 |
| C-H | [CH2]CC(CF)=NC + [H] | 101.4 |
| C-H | C[CH]C(CF)=NC + [H] | 87.4 |
| C-H | CCC([CH]F)=NC + [H] | 87.7 |
| C-H | [CH2]N=C(CC)CF + [H] | 87.1 |